# Acidities (computed, gas phase, 298.15 K, machine-learned potential, ±0.02 eV)

## NC(=O)C1CCCNC1

{"ion_formed": "[NH-]C(=O)C1CCCNC1", "atom": "N", "deprotonation_enthalpy_ev": 15.518}
{"ion_formed": "NC(=O)[C-]1CCCNC1", "atom": "C", "deprotonation_enthalpy_ev": 16.271}
{"ion_formed": "NC(=O)C1CCC[N-]C1", "atom": "N", "deprotonation_enthalpy_ev": 16.522}

## CC(=[N+]=[N-])c1ccc(N)cc1

{"ion_formed": "CC(=[N+]=[N-])c1ccc([NH-])cc1", "atom": "N", "deprotonation_enthalpy_ev": 15.717}